Calculated proton affinities (gas phase, 298.15 K, ±0.02 eV)

CC(=O)Nc1cccc(CCl)c1

ion formed: atom | proton affinity (eV)
- CC(=[OH+])Nc1cccc(CCl)c1: O | 9.279

CC(=O)Nc1cccc(Cc2ccccc2)c1

- CC(=[OH+])Nc1cccc(Cc2ccccc2)c1: O | 9.491

CC(=O)Nc1cccc(OC(C)=O)c1

- CC(=O)Oc1cccc(NC(C)=[OH+])c1: O | 9.466
- CC(=O)Nc1cccc(OC(C)=[OH+])c1: O | 9.079
- CC(=O)Nc1cccc([OH+]C(C)=O)c1: O | 8.076

CC(=O)Nc1cccc(OC(F)(F)F)c1

- CC(=[OH+])Nc1cccc(OC(F)(F)F)c1: O | 9.028
- CC(=O)Nc1cccc([OH+]C(F)(F)F)c1: O | 7.400

CC(=O)Nc1cccc(S(C)(=O)=O)c1

- CC(=[OH+])Nc1cccc(S(C)(=O)=O)c1: O | 8.957
- CC(=O)Nc1cccc(S(C)(=O)=[OH+])c1: O | 8.770

CC(=O)Nc1cccc(S)c1

- CC(=[OH+])Nc1cccc(S)c1: O | 9.139
- CC(=O)Nc1cccc([SH2+])c1: S | 8.390

CC(=O)Nc1cccc([N+](=O)[O-])c1

- CC(=[OH+])Nc1cccc([N+](=O)[O-])c1: O | 8.847

CC(=O)Oc1cccc(C(C)=O)c1

- CC(=O)Oc1cccc(C(C)=[OH+])c1: O | 8.928
- CC(=O)c1cccc(OC(C)=[OH+])c1: O | 8.625